Isomers (computed, gas phase, 298.15 K)

C10H12N2O (±0.2 kcal/mol)

isomer,ΔH relative to the lowest isomer listed (kcal/mol)
c1ncc2c(n1)[C@@H]1CCOC[C@H]1C2,3.3
c1ncc2c(n1)[C@@H]1CCOC[C@@H]1C2,0.0

C4H4BrFO2 (±0.18 kcal/mol)

isomer,ΔH relative to the lowest isomer listed (kcal/mol)
O=C(F)/C=C\[C@@H](O)Br,1.0
O=C(F)/C=C/[C@@H](O)Br,0.0

C8H8F3NO3 (±0.2 kcal/mol)

isomer,ΔH relative to the lowest isomer listed (kcal/mol)
C=C(C)[C@@H]1C(=O)NC(=O)[C@@H]1OC(F)(F)F,0.6
C=C(C)[C@@H]1C(=O)NC(=O)[C@H]1OC(F)(F)F,0.0

C4H8O2S2 (±0.4 kcal/mol)

isomer,ΔH relative to the lowest isomer listed (kcal/mol)
C[S@@](=O)[C@@H](O)/C=C/S,35.7
CC(=S)OC[S@@](C)=O,34.7
COCSSCC=O,23.5
CC(=O)SC[S@@](C)=O,17.8
COC(=O)CSSC,0.0